## Reaction enthalpies from bond strengths (calculated, isolated molecules, 298.15 K, bond dissociation enthalpies in kJ/mol, machine-learned potential, ±2 kJ/mol)

COCOCC1CC1 + hydrogen ([H][H]) → methylcyclopropane (CC1CC1) + COCO
Broken: C-O in COCOCC1CC1 346, H-H in hydrogen ([H][H]) 435
Formed: C-H in methylcyclopropane (CC1CC1) 412, O-H in COCO 439
ΔH = 781 - 851 = -70 kJ/mol

COCOCC1CO1 + methane (C) → dimethyl ether (COC) + methoxymethyloxirane (COCC1CO1)
Broken: O-C in COCOCC1CO1 372, C-H in methane (C) 438
Formed: O-C in dimethyl ether (COC) 349, C-H in methoxymethyloxirane (COCC1CO1) 403
ΔH = 810 - 752 = 58 kJ/mol